**Deprotonation enthalpies, computed (isolated molecules, 298.15 K, machine-learned potential, ±0.03 eV)**

**O=CC1CC([N+](=O)[O-])CO1**

| ion formed | atom | deprotonation enthalpy (eV) |
| --- | --- | --- |
| O=CC1C[C-]([N+](=O)[O-])CO1 | C | 14.993 |
| O=C[C-]1CC([N+](=O)[O-])CO1 | C | 15.397 |

**C=CCC(=O)CC(=O)Oc1ccccc1**

| ion formed | atom | deprotonation enthalpy (eV) |
| --- | --- | --- |
| C=CCC(=O)[CH-]C(=O)Oc1ccccc1 | C | 14.500 |
| C=C[CH-]C(=O)CC(=O)Oc1ccccc1 | C | 14.867 |

**NCc1nc2ccc(C(=O)O)cc2[nH]1**

| ion formed | atom | deprotonation enthalpy (eV) |
| --- | --- | --- |
| NCc1nc2ccc(C(=O)O)cc2[n-]1 | N | 14.417 |
| NCc1nc2ccc(C(=O)[O-])cc2[nH]1 | O | 14.806 |